Bond lengths and angles, calculated (isolated molecules, atoms numbered as in the SMILES, hydrogens last):

CC(=O)O[C@@](N)(O)CCC(=O)O

| bond | length (Å) |
| --- | --- |
| C1-C2 | 1.502 |
| C2=O3 | 1.212 |
| C2-O4 | 1.333 |
| O4-C5 | 1.502 |
| C5-N6 | 1.414 |
| C5-O7 | 1.368 |
| C5-C8 | 1.532 |
| C8-C9 | 1.522 |
| C9-C10 | 1.500 |
| C10=O11 | 1.209 |
| C10-O12 | 1.341 |
| C1-H13 | 1.084 |
| C1-H14 | 1.089 |
| C1-H15 | 1.088 |
| N6-H16 | 1.010 |
| N6-H17 | 1.010 |
| O7-H18 | 0.969 |
| C8-H19 | 1.089 |
| C8-H20 | 1.087 |
| C9-H21 | 1.091 |
| C9-H22 | 1.091 |
| O12-H23 | 0.966 |

| angle | value (degrees) |
| --- | --- |
| C1-C2-O3 | 124.2 |
| C1-C2-O4 | 111.2 |
| O3-C2-O4 | 124.6 |
| C2-O4-C5 | 119.0 |
| O4-C5-N6 | 112.7 |
| O4-C5-O7 | 103.5 |
| O4-C5-C8 | 109.0 |
| N6-C5-O7 | 107.0 |
| N6-C5-C8 | 110.2 |
| O7-C5-C8 | 114.4 |
| C5-C8-C9 | 117.8 |
| C8-C9-C10 | 116.3 |
| C9-C10-O11 | 126.8 |
| C9-C10-O12 | 111.6 |

CC[C@@H]1C[C@@H]2[C@@H](C1)[C@H](CCO)C[C@H]2N(C)C

| bond | length (Å) |
| --- | --- |
| C1-C2 | 1.522 |
| C2-C3 | 1.524 |
| C3-C4 | 1.564 |
| C4-C5 | 1.525 |
| C5-C6 | 1.519 |
| C6-C7 | 1.516 |
| C6-C8 | 1.517 |
| C8-C9 | 1.520 |
| C9-C10 | 1.513 |
| C10-O11 | 1.424 |
| C8-C12 | 1.554 |
| C12-C13 | 1.558 |
| C13-N14 | 1.457 |
| N14-C15 | 1.453 |
| N14-C16 | 1.452 |
| C7-C3 | 1.553 |
| C13-C5 | 1.524 |
| C1-H17 | 1.091 |
| C1-H18 | 1.089 |
| C1-H19 | 1.090 |
| C2-H20 | 1.095 |
| C2-H21 | 1.093 |
| C3-H22 | 1.093 |
| C4-H23 | 1.092 |
| C4-H24 | 1.090 |
| C5-H25 | 1.098 |
| C6-H26 | 1.101 |
| C7-H27 | 1.095 |
| C7-H28 | 1.090 |
| C8-H29 | 1.093 |
| C9-H30 | 1.094 |
| C9-H31 | 1.093 |
| C10-H32 | 1.094 |
| C10-H33 | 1.093 |
| O11-H34 | 0.958 |
| C12-H35 | 1.090 |
| C12-H36 | 1.092 |
| C13-H37 | 1.107 |
| C15-H38 | 1.087 |
| C15-H39 | 1.103 |
| C15-H40 | 1.089 |
| C16-H41 | 1.089 |
| C16-H42 | 1.102 |
| C16-H43 | 1.086 |

| angle | value (degrees) |
| --- | --- |
| C1-C2-C3 | 113.3 |
| C2-C3-C4 | 113.2 |
| C2-C3-C7 | 112.4 |
| C4-C3-C7 | 105.8 |
| C3-C4-C5 | 104.0 |
| C4-C5-C6 | 102.6 |
| C4-C5-C13 | 126.0 |
| C6-C5-C13 | 102.3 |
| C5-C6-C7 | 102.3 |
| C5-C6-C8 | 103.2 |
| C7-C6-C8 | 125.8 |
| C6-C7-C3 | 102.8 |
| C6-C8-C9 | 114.9 |
| C6-C8-C12 | 101.8 |

CC[C@@H]1C[C@H]2[C@@H](CCO)C[C@@H](N(C)C)[C@H]2C1

| bond | length (Å) |
| --- | --- |
| C1-C2 | 1.522 |
| C2-C3 | 1.528 |
| C3-C4 | 1.530 |
| C4-C5 | 1.539 |
| C5-C6 | 1.540 |
| C6-C7 | 1.521 |
| C7-C8 | 1.514 |
| C8-O9 | 1.424 |
| C6-C10 | 1.526 |
| C10-C11 | 1.527 |
| C11-N12 | 1.456 |
| N12-C13 | 1.454 |
| N12-C14 | 1.453 |
| C11-C15 | 1.547 |
| C15-C16 | 1.540 |
| C16-C3 | 1.529 |
| C15-C5 | 1.563 |
| C1-H17 | 1.091 |
| C1-H18 | 1.090 |
| C1-H19 | 1.089 |
| C2-H20 | 1.093 |
| C2-H21 | 1.093 |
| C3-H22 | 1.094 |
| C4-H23 | 1.090 |
| C4-H24 | 1.093 |
| C5-H25 | 1.091 |
| C6-H26 | 1.093 |
| C7-H27 | 1.092 |
| C7-H28 | 1.092 |
| C8-H29 | 1.094 |
| C8-H30 | 1.093 |
| O9-H31 | 0.958 |
| C10-H32 | 1.089 |
| C10-H33 | 1.095 |
| C11-H34 | 1.107 |
| C13-H35 | 1.087 |
| C13-H36 | 1.102 |
| C13-H37 | 1.089 |
| C14-H38 | 1.089 |
| C14-H39 | 1.102 |
| C14-H40 | 1.087 |
| C15-H41 | 1.090 |
| C16-H42 | 1.091 |
| C16-H43 | 1.091 |

| angle | value (degrees) |
| --- | --- |
| C1-C2-C3 | 113.7 |
| C2-C3-C4 | 113.3 |
| C2-C3-C16 | 112.0 |
| C4-C3-C16 | 101.0 |
| C3-C4-C5 | 104.7 |
| C4-C5-C6 | 115.5 |
| C4-C5-C15 | 104.8 |
| C6-C5-C15 | 105.2 |
| C5-C6-C7 | 116.4 |
| C5-C6-C10 | 103.2 |
| C7-C6-C10 | 114.7 |
| C6-C7-C8 | 113.2 |
| C7-C8-O9 | 108.1 |
| C6-C10-C11 | 102.2 |

CC[C@@H]1C[C@H]2[C@H](CCO)C[C@H](N(C)C)[C@H]2C1

| bond | length (Å) |
| --- | --- |
| C1-C2 | 1.523 |
| C2-C3 | 1.520 |
| C3-C4 | 1.528 |
| C4-C5 | 1.534 |
| C5-C6 | 1.538 |
| C6-C7 | 1.523 |
| C7-C8 | 1.513 |
| C8-O9 | 1.424 |
| C6-C10 | 1.524 |
| C10-C11 | 1.526 |
| C11-N12 | 1.459 |
| N12-C13 | 1.453 |
| N12-C14 | 1.453 |
| C11-C15 | 1.542 |
| C15-C16 | 1.537 |
| C16-C3 | 1.530 |
| C15-C5 | 1.561 |
| C1-H17 | 1.089 |
| C1-H18 | 1.091 |
| C1-H19 | 1.090 |
| C2-H20 | 1.094 |
| C2-H21 | 1.093 |
| C3-H22 | 1.097 |
| C4-H23 | 1.090 |
| C4-H24 | 1.094 |
| C5-H25 | 1.093 |
| C6-H26 | 1.094 |
| C7-H27 | 1.093 |
| C7-H28 | 1.094 |
| C8-H29 | 1.093 |
| C8-H30 | 1.094 |
| O9-H31 | 0.958 |
| C10-H32 | 1.090 |
| C10-H33 | 1.095 |
| C11-H34 | 1.109 |
| C13-H35 | 1.089 |
| C13-H36 | 1.102 |
| C13-H37 | 1.087 |
| C14-H38 | 1.087 |
| C14-H39 | 1.102 |
| C14-H40 | 1.089 |
| C15-H41 | 1.091 |
| C16-H42 | 1.090 |
| C16-H43 | 1.095 |

| angle | value (degrees) |
| --- | --- |
| C1-C2-C3 | 113.3 |
| C2-C3-C4 | 114.2 |
| C2-C3-C16 | 115.0 |
| C4-C3-C16 | 102.1 |
| C3-C4-C5 | 104.4 |
| C4-C5-C6 | 114.2 |
| C4-C5-C15 | 105.6 |
| C6-C5-C15 | 105.7 |
| C5-C6-C7 | 114.5 |
| C5-C6-C10 | 104.0 |
| C7-C6-C10 | 112.5 |
| C6-C7-C8 | 114.4 |
| C7-C8-O9 | 108.2 |
| C6-C10-C11 | 104.2 |